## Heats of reaction (calculated, gas phase, 298.15 K, ±3 kJ/mol)

reaction: type | ΔH (kJ/mol)
FC(F)C1CNCSC1 + ClCl ⇌ FC(F)C1CNCSC1Cl + Cl: chlorination of a saturated carbon | -106.4
CCOC#CC1CO1 + C ⇌ CC + COC#CC1CO1: exchange of groups with methane | 26.8